**Tautomeric equilibria (calculated, isolated molecules, 298.15 K, ±1.5 to 3 kJ/mol)**

tautomer A,tautomer B,ΔH (A to B) (kJ/mol),ΔG (A to B) (kJ/mol)
C#CCNC(=O)NCCC,C#CCNC(O)=NCCC,70,71
C#CCNC(=O)NCCC,C#CCN=C(O)NCCC,62,64
CC(=O)Nc1cscc1C#N,C=C(O)Nc1cscc1C#N,107,109
CC(=O)Nc1cscc1C#N,CC(O)=Nc1cscc1C#N,48,51
O=C(O)CC(=O)C=CC1CO1,O=C(O)C=C(O)C=CC1CO1,-9,-5
Sc1ccncc1OCc1snc2c1CCC2,S=C1C=CN=CC1OCc1snc2c1CCC2,130,131
Sc1ccncc1OCc1snc2c1CCC2,S=c1cc[nH]cc1OCc1snc2c1CCC2,38,38
CC(C)(C)CNC(=O)c1cccc(C(C)(C)C)c1,CC(C)(C)CN=C(O)c1cccc(C(C)(C)C)c1,55,55
COC(=S)CS(C)=O,COC(S)=CS(C)=O,54,53
NC(=O)c1cc(F)n[nH]1,N=C(O)c1cc(F)[nH]n1,65,69
NC(=O)c1cc(F)n[nH]1,NC(O)=C1C=C(F)N=N1,102,106
NC(=O)c1cc(F)n[nH]1,N=C(O)c1cc(F)n[nH]1,53,57
NC(=O)c1cc(F)n[nH]1,NC(=O)C1C=C(F)N=N1,121,124
O=C1CCC(Br)CC1F,OC1=C(F)CC(Br)CC1,27,27
O=C1CCC(Br)CC1F,OC1=CCC(Br)CC1F,31,32